## Conformers (computed, gas phase, atoms numbered as in the SMILES, hydrogens last, ±0.1 kcal/mol)

### O=C1CC[C@H](F)C[C@H]1c1ccccc1

conformer	shape	ΔE (kcal/mol)
1	C7-C8-C9-C10 -108°	0.00
2	C7-C8-C9-C10 167°	3.35
3	C7-C8-C9-C10 72°	3.75
4	C7-C8-C9-C10 -133°	4.10

### O=C1CC[C@H](F)C[C@@H]1c1ccccc1

conformer	shape	ΔE (kcal/mol)
1	C7-C8-C9-C10 110°	0.00
2	C7-C8-C9-C10 -66°	2.56
3	C7-C8-C9-C10 163°	3.00
4	C7-C8-C9-C10 119°	4.88

### O=C1CC[C@H](O)C[C@H]1C1CC1

conformer	shape	ΔE (kcal/mol)
1	C4-C5-O6-H17 62°; C7-C8-C9-C10 -79°	0.00
2	C4-C5-O6-H17 178°; C7-C8-C9-C10 -79°	0.00
3	C4-C5-O6-H17 177°; C7-C8-C9-C10 26°	1.75
4	C4-C5-O6-H17 61°; C7-C8-C9-C10 159°	1.93
5	C4-C5-O6-H17 -60°; C7-C8-C9-C10 23°	3.30

### O=C1CC[C@H](O)C[C@@H]1C1CC1

conformer	shape	ΔE (kcal/mol)
1	C4-C5-O6-H17 -178°; C7-C8-C9-C10 150°	0.00
2	C4-C5-O6-H17 57°; C7-C8-C9-C10 149°	0.10
3	C4-C5-O6-H17 -179°; C7-C8-C9-C10 -27°	1.44
4	C4-C5-O6-H17 -178°; C7-C8-C9-C10 -85°	1.90
5	C4-C5-O6-H17 58°; C7-C8-C9-C10 -86°	1.99

### O=C1CC[C@H](O)C[C@H]1CO

conformer	shape	ΔE (kcal/mol)
1	C4-C5-O6-H16 64°; C7-C8-C9-O10 62°; C8-C9-O10-H22 68°; hydrogen bond O10-H···O1 2.15 Å	0.00
2	C4-C5-O6-H16 64°; C7-C8-C9-O10 -176°; C8-C9-O10-H22 -65°; hydrogen bond O10-H···O1 2.12 Å	0.28
3	C4-C5-O6-H16 63°; C7-C8-C9-O10 -60°; C8-C9-O10-H22 -178°	2.97
4	C4-C5-O6-H16 63°; C7-C8-C9-O10 -64°; C8-C9-O10-H22 74°	3.83
5	C4-C5-O6-H16 -55°; C7-C8-C9-O10 -173°; C8-C9-O10-H22 -62°; hydrogen bond O10-H···O1 2.08 Å	4.80

### O=C1CC[C@H](O)C[C@@H]1CO

conformer	shape	ΔE (kcal/mol)
1	C4-C5-O6-H16 59°; C7-C8-C9-O10 174°; C8-C9-O10-H22 66°; hydrogen bond O10-H···O1 2.13 Å	0.00
2	C4-C5-O6-H16 -175°; C7-C8-C9-O10 -61°; C8-C9-O10-H22 -69°; hydrogen bond O10-H···O1 2.18 Å	0.20
3	C4-C5-O6-H16 -61°; C7-C8-C9-O10 174°; C8-C9-O10-H22 66°; hydrogen bond O10-H···O1 2.14 Å	0.28
4	C4-C5-O6-H16 56°; C7-C8-C9-O10 -73°; C8-C9-O10-H22 55°; hydrogen bond O10-H···O6 1.86 Å	1.68
5	C4-C5-O6-H16 -177°; C7-C8-C9-O10 61°; C8-C9-O10-H22 179°	2.19